Computed tautomers (isolated molecules, 298.15 K, ±0.3 to 0.7 kcal/mol)

tautomer A	tautomer B	ΔH (A to B) (kcal/mol)	ΔG (A to B) (kcal/mol)
CSC1CCCC(=C(C)O)O1	CSC1CCCC(C(C)=O)O1	-9.2	-9.5
C=C(O)C1CCCC(SC)O1	CSC1CCCC(C(C)=O)O1	-11.3	-11.7
COC(O)=C1CC1(C)N	COC(=O)C1CC1(C)N	-38.6	-37.9
C=CC1C=C(O)N(N(C)C)C1	C=CC1CC(=O)N(N(C)C)C1	-22.9	-23.5
C=CC=C(C(=O)C1=CCC(=N)C=C1)C(C)C	C=CC=C(C(=O)c1ccc(N)cc1)C(C)C	-27.2	-26.8
C=CC=C(C(O)=C1C=CC(=N)C=C1)C(C)C	C=CC=C(C(=O)c1ccc(N)cc1)C(C)C	-25.8	-26.0
C=CC=C(C(=O)C1C=CC(=N)C=C1)C(C)C	C=CC=C(C(=O)c1ccc(N)cc1)C(C)C	-29.7	-29.7
C=C(O)NC1CC(N)OC1=O	CC(=O)NC1CC(N)OC1=O	-24.8	-25.7
C=C(O)NC1=C(O)OC(N)C1	CC(=O)NC1CC(N)OC1=O	-48.2	-49.1
CC(O)=NC1CC(N)OC1=O	CC(=O)NC1CC(N)OC1=O	-10.6	-12.0
CC(=O)NC1=C(O)OC(N)C1	CC(=O)NC1CC(N)OC1=O	-20.7	-21.4
CCCOC(O)C(=O)O	CCCOC(=O)C(O)O	0.2	0.2
CCCOC(O)=C(O)O	CCCOC(=O)C(O)O	-28.2	-28.1
SC=Cc1cccs1	S=CCc1cccs1	4.7	5.0
N=C(O)C1=C(O)CCC(C(F)(F)F)C1	NC(=O)C1CC(C(F)(F)F)CCC1=O	-12.1	-13.1
N=C(O)C1CC(C(F)(F)F)CCC1=O	NC(=O)C1CC(C(F)(F)F)CCC1=O	-13.8	-14.5
NC(=O)C1CC(C(F)(F)F)CC=C1O	NC(=O)C1CC(C(F)(F)F)CCC1=O	-8.5	-8.9
COC=C(O)N(C)CC(C)=O	COCC(=O)N(C)CC(C)=O	-23.6	-23.4
COCC(=O)N(C)C=C(C)O	COCC(=O)N(C)CC(C)=O	-8.1	-8.3
C=C(O)CN(C)C(=O)COC	COCC(=O)N(C)CC(C)=O	-12.7	-12.9
C=C(O)CN(C)C(O)=COC	COCC(=O)N(C)CC(C)=O	-32.4	-33.0
Brc1nc[nH]n1	Brc1ncn[nH]1	0.0	-0.1
Brc1nnc[nH]1	Brc1ncn[nH]1	-6.0	-6.0
S=C1C=Cc2cccc(-c3ccccc3)c2C1	Sc1ccc2cccc(-c3ccccc3)c2c1	-16.3	-16.2
CC(=O)NCOC(=O)C1=CC=CC(=S)C1	CC(=O)NCOC(=O)c1cccc(S)c1	-25.0	-25.0
CC(O)=NCOC(=O)C1=CC=CC(=S)C1	CC(=O)NCOC(=O)c1cccc(S)c1	-38.0	-39.1
C=C(O)NCOC(=O)c1cccc(S)c1	CC(=O)NCOC(=O)c1cccc(S)c1	-25.4	-25.9
C=C(O)NCOC(=O)C1=CC=CC(=S)C1	CC(=O)NCOC(=O)c1cccc(S)c1	-48.7	-49.6